Computed geometry (gas phase, Å, at the energy minimum):

28
C9H14N4O
H -1.7482 0.8866 -0.5241
C -0.4905 2.0977 -1.8160
H 0.5863 2.1959 -1.9707
N 1.4255 -1.6275 5.0945
H -0.8703 3.1139 -1.6999
H 0.9739 -1.6589 -1.2369
H 0.1117 -1.4152 -3.4609
H -2.2040 1.7968 -3.0886
C -0.7367 1.2965 -0.5388
H 0.8985 0.1161 -3.0900
C 0.0607 -0.5354 -2.8201
N -0.1537 -1.4720 3.5802
H -0.7777 -1.5277 -1.1385
H -1.0281 -1.5239 3.0871
H 1.2824 0.5989 -0.4591
H 2.0913 0.0100 1.4776
C -1.1550 1.5064 -3.0563
N 0.1049 -0.4010 0.9705
C 0.1335 -0.9723 -1.3670
C 0.1670 -1.8778 4.8342
C 0.9979 -0.9512 3.0822
C 1.1129 -0.3935 1.7451
H -0.5279 -2.3420 5.5103
H -0.6423 1.9551 0.3258
H -0.6695 1.8992 -3.9568
O -1.1774 0.0927 -3.0951
N 1.9587 -1.0324 3.9711
C 0.2760 0.1648 -0.3598

Structure: C(=N\[C@@H]1CCCOCC1)/c1nnc[nH]1

28
C7H14N4O3
H 0.8859 2.4646 -1.5958
C 2.0269 2.7324 0.0873
H -2.0919 -2.6882 -0.3483
H 0.7457 4.3213 0.6726
H 1.6308 0.2904 -2.0736
C 1.6682 0.6068 -1.0346
O 2.6646 2.1960 0.9742
H 2.4579 4.7384 0.6287
C -0.5819 -2.6603 1.0468
H -3.6619 -0.0868 0.1763
N -1.4377 -2.1157 0.1572
H -1.6320 -0.3012 1.1181
H 1.5315 4.6060 -0.8862
C 1.6719 4.1974 0.1122
H -0.9764 -4.4354 2.1279
N -3.0169 -0.4969 -0.4796
N 1.5813 2.0428 -1.0047
C -1.7138 -0.6813 0.0972
H 0.4369 -4.5190 1.0860
C -0.6567 0.0436 -0.7560
H 0.7721 -0.5320 0.5687
H -2.9281 0.1125 -1.2852
N 0.6021 -0.0473 -0.3056
O 0.1588 -1.9673 1.7387
H -1.1897 -4.6366 0.3785
O -0.9703 0.6643 -1.7655
H 2.6099 0.3131 -0.5845
C -0.5873 -4.1618 1.1491

Structure: CC(=O)NCNC(=O)[C@@H](N)NC(C)=O

14
C4H7NO2
H 0.9795 -0.3395 1.5918
O -0.6738 0.7897 -1.9975
O -1.4458 0.4496 0.6285
H -1.3722 1.2024 -1.4757
C 0.3806 -1.1002 1.0897
C 0.2238 0.2341 -1.0753
H -1.1498 -1.2304 -0.4203
N 1.7498 2.0806 0.0275
C -0.5294 -0.4728 0.0576
C 1.1052 1.2752 -0.4949
H 0.8462 -0.4794 -1.6139
H -0.9595 1.0276 1.2248
H 1.0602 -1.8132 0.6239
H -0.2148 -1.6239 1.8338

Structure: C[C@@H](O)[C@@H](O)C#N

28
C9H16O2S
H 2.3806 -1.1221 -0.0483
H -1.8977 2.3098 -2.3693
C 0.4047 -1.6736 0.6795
H 1.0583 4.3335 -0.7013
C -1.1919 1.6483 -1.8688
O -2.4938 2.1899 0.0188
H 0.2558 -0.3578 -1.0561
C -0.2113 -0.5450 -0.0951
C 0.1868 3.6847 -0.6821
H -0.7252 -3.2222 -0.3486
H -1.3304 -2.1582 1.8932
C -1.2049 0.2563 0.3117
H -1.6804 0.1394 1.2764
H 0.7944 -2.7920 -1.1447
S 0.4283 2.4882 -1.9969
H 0.8147 -3.7675 0.3273
H 2.3896 -2.1489 1.3960
O 1.4868 1.5556 -1.5417
H -0.2053 -1.0309 2.6618
C 0.3139 -2.9405 -0.1772
C -0.2763 -1.9099 2.0210
H 0.2056 -2.7403 2.5371
C 1.8809 -1.3214 0.8996
C -1.6967 1.4014 -0.4630
H -1.0644 0.7373 -2.4511
H -0.7220 4.2528 -0.8697
H 0.1230 3.1642 0.2707
H 1.9769 -0.4313 1.5208

Structure: C[S@@](=O)CC(=O)/C=C/C(C)(C)C

28
C9H16O2S
C -1.3421 -0.0349 0.2898
C 2.7837 0.1454 -1.9649
H -2.5587 0.7557 4.0751
C -2.3817 0.2983 3.1052
H -3.4268 -0.4896 0.4789
H 1.4317 -2.1310 -2.2815
C 2.1638 -1.0259 0.1440
H -0.7805 2.0220 0.0172
H 1.3547 -1.4052 0.7630
H -3.1015 1.0297 -0.4115
C -0.4078 1.0182 -0.1513
O -2.2873 2.6088 1.8346
C 0.7843 -1.3241 -1.9351
H -2.8559 -0.6799 3.0524
H 1.3116 1.8267 -0.9070
H 2.7651 -0.3328 0.7334
H 2.8022 -1.8597 -0.1532
H -0.0208 -1.7641 -1.3545
O -1.0247 -1.1678 0.6059
H 0.3619 -0.8317 -2.8117
C 1.6097 -0.3361 -1.1084
H 3.4039 -0.6997 -2.2634
S -3.1331 1.3946 1.8991
C -2.7887 0.3903 0.4134
C 0.8107 0.8840 -0.7038
H 2.4310 0.6442 -2.8688
H 3.4095 0.8461 -1.4103
H -1.3143 0.2185 2.9135

Structure: C[S@@](=O)CC(=O)/C=C\C(C)(C)C

25
C11H12O2
H -1.8336 -1.9128 1.4027
C -0.1493 0.6087 -0.5129
H 2.7715 -1.2682 0.4748
O 2.8146 -1.1070 2.4796
H -0.5486 -0.2307 -1.0673
C -0.1565 -3.3634 1.2277
H 0.0529 5.0398 -0.8632
H 0.3156 -0.9400 2.2866
C -1.0133 2.2629 -2.2654
C -1.2600 -2.4916 0.6939
H -1.4799 1.5914 -2.9644
C 0.4848 0.4130 0.6502
C 0.7301 -0.9330 1.2746
H -1.8156 -2.8466 -0.1604
H 0.5721 -2.2107 -0.5077
H 0.0303 -4.3021 0.7302
H 0.8639 1.2703 1.1948
H -1.3176 4.3278 -3.1155
C 2.2272 -1.1188 1.4269
C 0.1738 -2.0954 0.4929
O 0.0916 3.0096 -0.4763
C -0.9292 3.6872 -2.3447
C -0.3794 1.9004 -1.1139
C -0.2523 4.0811 -1.2387
H 0.0070 -3.3721 2.2954

Structure: O=C[C@@H](/C=C/c1ccco1)C1CC1